Bonds broken and formed, calculated (gas phase, 298.15 K, bond dissociation enthalpies in kcal/mol, from a machine-learned potential, ±0.5 kcal/mol)

COC(=O)COCN + hydrogen, [H][H] → methylamine, CN + COC(=O)CO: ΔH -12.6 kcal/mol
  broken: C-O in COC(=O)COCN 85.8, H-H in hydrogen, [H][H] 104.1
  formed: C-H in methylamine, CN 92.7, O-H in COC(=O)CO 109.8